Electron affinities of radicals, computed (gas phase, 298.15 K, machine-learned potential, ±2 kJ/mol):

radical	anion	electron affinity (kJ/mol)
O=C1C[C]1c1ccccc1	O=C1C[C-]1c1ccccc1	215.1